## Conformers, calculated (gas phase, atoms numbered as in the SMILES, hydrogens last, from a machine-learned potential, ±0.4 kJ/mol)

### N#C[C@H](N)CCC(=O)O

conformer	shape	relative energy (kJ/mol)
1	C2-C3-N4-H11 66°; C2-C3-C5-C6 -176°; C3-C5-C6-C7 69°; C5-C6-C7-O8 2°; C6-C7-O9-H17 -180°	0.00
2	C2-C3-N4-H11 63°; C2-C3-C5-C6 -53°; C3-C5-C6-C7 -66°; C5-C6-C7-O8 1°; C6-C7-O9-H17 -180°	0.71
3	C2-C3-N4-H11 -57°; C2-C3-C5-C6 -171°; C3-C5-C6-C7 -177°; C5-C6-C7-O8 2°; C6-C7-O9-H17 -180°	4.79
4	C2-C3-N4-H11 174°; C2-C3-C5-C6 -62°; C3-C5-C6-C7 -70°; C5-C6-C7-O8 -2°; C6-C7-O9-H17 180°	5.29
5	C2-C3-N4-H11 -54°; C2-C3-C5-C6 61°; C3-C5-C6-C7 75°; C5-C6-C7-O8 -103°; C6-C7-O9-H17 -177°; hydrogen bond N4-H···O8 2.24 Å	7.18

### CC(=O)OC/C=C/CCN

conformer	shape	relative energy (kJ/mol)
1	C1-C2-O4-C5 -176°; C2-O4-C5-C6 76°; O4-C5-C6-C7 -118°; C6-C7-C8-C9 -117°; C7-C8-C9-N10 59°	0.00
2	C1-C2-O4-C5 179°; C2-O4-C5-C6 -178°; O4-C5-C6-C7 -123°; C6-C7-C8-C9 -113°; C7-C8-C9-N10 66°	2.20

### CC(=O)OC/C=C\CCN

conformer	shape	relative energy (kJ/mol)
1	C1-C2-O4-C5 -175°; C2-O4-C5-C6 87°; O4-C5-C6-C7 -111°; C6-C7-C8-C9 115°; C7-C8-C9-N10 -177°	0.00
2	C1-C2-O4-C5 178°; C2-O4-C5-C6 178°; O4-C5-C6-C7 114°; C6-C7-C8-C9 -96°; C7-C8-C9-N10 68°	0.82
3	C1-C2-O4-C5 -178°; C2-O4-C5-C6 80°; O4-C5-C6-C7 117°; C6-C7-C8-C9 -96°; C7-C8-C9-N10 69°	1.28
4	C1-C2-O4-C5 -175°; C2-O4-C5-C6 83°; O4-C5-C6-C7 -114°; C6-C7-C8-C9 120°; C7-C8-C9-N10 64°	1.36
5	C1-C2-O4-C5 180°; C2-O4-C5-C6 180°; O4-C5-C6-C7 119°; C6-C7-C8-C9 112°; C7-C8-C9-N10 177°	7.06

### C=C[C@H](N)C(=O)OCN

conformer	shape	relative energy (kJ/mol)
1	C1-C2-C3-N4 -5°; C2-C3-N4-H14 -70°; C2-C3-C5-O6 115°; C3-C5-O7-C8 178°; C5-O7-C8-N9 -177°	0.00
2	C1-C2-C3-N4 -121°; C2-C3-N4-H14 40°; C2-C3-C5-O6 90°; C3-C5-O7-C8 175°; C5-O7-C8-N9 179°	1.95
3	C1-C2-C3-N4 -5°; C2-C3-N4-H14 174°; C2-C3-C5-O6 -73°; C3-C5-O7-C8 -176°; C5-O7-C8-N9 180°	5.19
4	C1-C2-C3-N4 -122°; C2-C3-N4-H14 54°; C2-C3-C5-O6 -101°; C3-C5-O7-C8 -179°; C5-O7-C8-N9 -178°	7.70
5	C1-C2-C3-N4 -117°; C2-C3-N4-H14 -180°; C2-C3-C5-O6 -11°; C3-C5-O7-C8 -180°; C5-O7-C8-N9 175°	9.20

### C=CO[C@H](/C=C/C1CCC1)CF

conformer	shape	relative energy (kJ/mol)
1	C1-C2-O3-C4 0°; C2-O3-C4-C5 -77°; O3-C4-C5-C6 137°; C5-C6-C7-C8 -127°; O3-C4-C11-F12 -174°	0.00
2	C1-C2-O3-C4 -1°; C2-O3-C4-C5 -156°; O3-C4-C5-C6 130°; C5-C6-C7-C8 -126°; O3-C4-C11-F12 -170°	3.06
3	C1-C2-O3-C4 0°; C2-O3-C4-C5 -158°; O3-C4-C5-C6 123°; C5-C6-C7-C8 -128°; O3-C4-C11-F12 68°	4.14
4	C1-C2-O3-C4 -173°; C2-O3-C4-C5 -69°; O3-C4-C5-C6 127°; C5-C6-C7-C8 -52°; O3-C4-C11-F12 -176°	11.51
5	C1-C2-O3-C4 0°; C2-O3-C4-C5 -158°; O3-C4-C5-C6 123°; C5-C6-C7-C8 -53°; O3-C4-C11-F12 69°	11.80

### C#CCN(C)C(=O)CC=O

conformer	shape	relative energy (kJ/mol)
1	C2-C3-N4-C5 -80°; C3-N4-C6-O7 -173°; N4-C6-C8-C9 79°; C6-C8-C9-O10 -113°	0.00
2	C2-C3-N4-C5 62°; C3-N4-C6-O7 -8°; N4-C6-C8-C9 80°; C6-C8-C9-O10 -118°	0.93
3	C2-C3-N4-C5 -78°; C3-N4-C6-O7 -168°; N4-C6-C8-C9 -180°; C6-C8-C9-O10 -133°	3.33
4	C2-C3-N4-C5 64°; C3-N4-C6-O7 -7°; N4-C6-C8-C9 -179°; C6-C8-C9-O10 -132°	3.42